Bond dissociation enthalpies (computed, isolated molecules, 298.15 K, some bonds left out, ±0.6 kcal/mol)

Fc1cccc(C=CCc2ccccc2)c1:

bond: radicals formed, bond dissociation enthalpy (kcal/mol)
- C-F: [F] + [c]1cccc(C=CCc2ccccc2)c1, 126.6
- C-C: Fc1c[c]ccc1 + [CH]=CCc1ccccc1, 117.5
- C-C: [CH]=Cc1cccc(F)c1 + [CH2]c1ccccc1, 89.4
- C-C: [CH2]C=Cc1cccc(F)c1 + [c]1ccccc1, 83.9
- C-H: Fc1[c]ccc(C=CCc2ccccc2)c1 + [H], 115.5
- C-H: Fc1c[c]cc(C=CCc2ccccc2)c1 + [H], 112.9
- C-H: Fc1cc[c]c(C=CCc2ccccc2)c1 + [H], 114.0
- C-H: Fc1cccc([C]=CCc2ccccc2)c1 + [H], 104.5
- C-H: Fc1cccc(C=[C]Cc2ccccc2)c1 + [H], 107.8
- C-H: Fc1cccc(C=C[CH]c2ccccc2)c1 + [H], 78.2
- C-H: Fc1cccc(C=CCc2[c]cccc2)c1 + [H], 112.7
- C-H: Fc1cccc(C=CCc2c[c]ccc2)c1 + [H], 112.6
- C-H: Fc1cccc(C=CCc2cc[c]cc2)c1 + [H], 112.9
- C-H: Fc1[c]c(C=CCc2ccccc2)ccc1 + [H], 114.5

C#CC(=O)C=CC(O)c1ccc([N+](=O)[O-])cc1:

- C-C: [C]#C + O=[C]C=CC(O)c1ccc([N+](=O)[O-])cc1, 115.6
- C-C: C#C[C]=O + [CH]=CC(O)c1ccc([N+](=O)[O-])cc1, 96.3
- C-C: [CH]=CC(=O)C#C + O=[N+]([O-])c1ccc([CH]O)cc1, 84.2
- C-O: C#CC(=O)C=C[CH]c1ccc([N+](=O)[O-])cc1 + [OH], 71.9
- C-C: C#CC(=O)C=C[CH]O + O=[N+]([O-])c1cc[c]cc1, 71.2
- C-H: [C]#CC(=O)C=CC(O)c1ccc([N+](=O)[O-])cc1 + [H], 131.9
- C-H: C#CC(=O)[C]=CC(O)c1ccc([N+](=O)[O-])cc1 + [H], 110.5
- C-H: C#CC(=O)C=[C]C(O)c1ccc([N+](=O)[O-])cc1 + [H], 108.5
- C-H: C#CC(=O)C=C[C](O)c1ccc([N+](=O)[O-])cc1 + [H], 62.8
- O-H: C#CC(=O)C=CC([O])c1ccc([N+](=O)[O-])cc1 + [H], 108.5
- C-H: C#CC(=O)C=CC(O)c1[c]cc([N+](=O)[O-])cc1 + [H], 113.6
- C-H: C#CC(=O)C=CC(O)c1c[c]c([N+](=O)[O-])cc1 + [H], 115.4

FC(F)(F)C1CCCC(Cl)N1:

- C-F: [F] + F[C](F)C1CCCC(Cl)N1, 127.8
- C-C: F[C](F)F + ClC1CCC[CH]N1, 94.1
- C-Cl: FC(F)(F)C1CCC[CH]N1 + [Cl], 83.3
- C-H: FC(F)(F)[C]1CCCC(Cl)N1 + [H], 92.8
- C-H: FC(F)(F)C1[CH]CCC(Cl)N1 + [H], 101.0
- C-H: FC(F)(F)C1C[CH]CC(Cl)N1 + [H], 100.1
- C-H: FC(F)(F)C1CCC[C](Cl)N1 + [H], 95.7
- N-H: FC(F)(F)C1CCCC(Cl)[N]1 + [H], 100.8